# Enthalpies of isomers of C7H10O2 (calculated, isolated molecules, 298.15 K, ±0.008 eV)

isomer	ΔH relative to the lowest isomer listed (eV)
CC(=O)C/C=C/[C@H]1CO1	0.000
CC(=O)C/C=C\[C@H]1CO1	0.025